## Geometry, calculated (isolated molecules, Å, at the energy minimum)

### CN[C@@H]1CCO[C@H](O)CC1, C7H15NO2

Rotational constants (GHz): 2.455, 0.833, 0.688

25
CN[C@@H]1CCO[C@H](O)CC1 C7H15NO2
H -3.92 0.71 -1.28
C 0.53 0.87 -1.21
H -1.76 1.19 -1.94
H 2.64 -0.58 1.77
H -1.50 -1.06 0.83
C -0.53 -0.80 0.39
C -3.12 0.63 -0.55
H 2.65 1.21 -1.14
H 0.40 1.88 -1.60
H -0.81 1.31 0.40
H -0.27 -1.59 -0.31
H -3.32 -0.24 0.07
O 2.24 -0.54 -0.23
C -0.68 0.52 -0.36
H 0.29 -1.45 2.30
O 2.08 -2.40 1.01
H 2.88 -2.58 0.51
H 1.87 1.39 0.43
C 1.87 0.80 -0.49
C 0.50 -0.72 1.51
H 0.47 0.26 1.99
C 1.93 -1.02 1.06
H 0.57 0.19 -2.06
N -1.85 0.47 -1.24
H -3.15 1.52 0.10

### CN[C@@H]1CCOC[C@H](B(O)O)C1, C7H16BNO3

Rotational constants (GHz): 1.238, 0.699, 0.548

28
CN[C@@H]1CCOC[C@H](B(O)O)C1 C7H16BNO3
C 2.51 -1.36 1.79
H 2.72 -0.49 2.43
H 2.00 0.46 -0.27
H -1.40 -1.12 0.15
H -2.91 0.56 1.30
C -1.07 -0.52 1.00
N 1.07 -1.48 1.62
H -2.42 0.61 -1.67
H 0.88 -2.30 1.06
O -0.08 -0.85 -3.17
C 0.45 -0.32 0.99
H 1.22 -0.96 -0.91
H 0.67 0.52 1.65
H -0.69 -1.33 -3.72
O -2.09 0.06 -2.39
H -0.07 2.39 0.23
H 3.08 -1.23 0.87
C -1.87 0.77 1.07
H -1.46 1.40 1.87
H -1.30 -1.08 1.91
H 0.85 1.39 -1.99
C 1.02 -0.01 -0.41
H -0.86 2.77 -1.30
H 2.89 -2.24 2.30
C -0.64 1.96 -0.61
O -1.91 1.53 -0.13
C 0.15 0.87 -1.33
B -0.74 0.00 -2.32

### CN[C@@H]1CCOCC[C@H]1C(=O)Oc1cnn(CN)c1N, C12H21N5O3

Rotational constants (GHz): 0.768, 0.174, 0.158

41
CN[C@@H]1CCOCC[C@H]1C(=O)Oc1cnn(CN)c1N C12H21N5O3
N 3.75 -1.50 0.42
H -3.44 -0.83 0.58
H 5.73 0.15 2.38
N 5.09 0.04 1.61
C -1.31 0.33 -1.21
H -1.29 2.40 -1.72
C -3.37 0.23 0.32
C 2.49 -1.02 0.52
N -1.06 -0.03 1.22
H -1.69 -0.62 -1.59
N 2.04 -0.38 1.66
H 5.54 0.43 0.79
H -4.06 -0.37 -1.65
H -3.81 0.79 1.14
H -2.45 0.02 2.87
H 4.46 -1.79 2.34
O 0.96 1.11 -1.01
C -1.44 0.33 2.58
C 1.87 -1.37 -0.65
H -1.11 -1.04 1.11
C -1.89 0.61 0.19
H 2.71 0.32 1.97
C 4.80 -1.37 1.39
H -5.28 0.42 -0.66
H -0.99 1.35 -3.08
C 2.82 -2.05 -1.41
H 1.12 0.02 1.51
H -0.73 -0.13 3.28
C -3.05 1.58 -2.63
C 0.19 0.19 -1.06
H -1.37 1.41 2.69
C -1.61 1.47 -2.18
H -3.18 2.49 -3.22
O -3.98 1.68 -1.57
C -4.22 0.44 -0.93
H 5.62 -1.97 1.01
H -1.79 1.68 0.36
O 0.54 -1.12 -0.98
H -3.32 0.73 -3.26
H 2.72 -2.48 -2.40
N 3.98 -2.13 -0.77